Molecules relaxed and distorted: computed positions (Å); atoms in the order of the SMILES, hydrogens last

## O=C(CCc1ccccc1)O/N=C\CF

Relaxed:
atom	x (Å)	y (Å)	z (Å)
O1	-3.005	-0.924	0.206
C2	-1.993	-1.155	-0.383
C3	-1.678	-0.728	-1.792
C4	-1.447	0.792	-1.823
C5	-0.302	1.207	-0.939
C6	1.014	1.138	-1.397
C7	2.078	1.473	-0.566
C8	1.837	1.880	0.743
C9	0.529	1.950	1.211
C10	-0.532	1.615	0.376
O11	-0.900	-1.777	0.153
N12	-1.095	-2.165	1.511
C13	0.049	-2.196	2.068
C14	1.347	-1.828	1.425
F15	2.343	-1.871	2.384
H16	-2.534	-0.984	-2.416
H17	-0.797	-1.254	-2.155
H18	-2.363	1.288	-1.501
H19	-1.252	1.090	-2.852
H20	1.207	0.825	-2.417
H21	3.090	1.419	-0.939
H22	2.661	2.141	1.391
H23	0.334	2.266	2.226
H24	-1.548	1.666	0.745
H25	0.056	-2.516	3.102
H26	1.601	-2.529	0.630
H27	1.301	-0.822	1.010

122.6 kcal/mol higher:
atom	x (Å)	y (Å)	z (Å)
O1	-3.037	-0.930	0.104
C2	-1.977	-1.205	-0.326
C3	-1.709	-0.667	-1.824
C4	-1.459	0.928	-1.878
C5	-0.307	1.268	-1.025
C6	0.975	1.149	-1.353
C7	2.045	1.404	-0.542
C8	1.779	1.976	0.793
C9	0.540	1.934	1.224
C10	-0.532	1.668	0.443
O11	-1.014	-1.748	0.172
N12	-0.981	-2.168	1.426
C13	0.048	-2.070	2.146
C14	1.302	-1.760	1.370
F15	2.423	-1.869	2.320
H16	-2.402	-0.867	-2.340
H17	-0.773	-1.279	-2.122
H18	-2.391	1.203	-1.468
H19	-1.168	1.146	-2.830
H20	1.222	0.836	-2.294
H21	3.141	1.359	-0.895
H22	2.735	2.119	1.402
H23	0.363	2.211	2.233
H24	-1.560	1.682	0.716
H25	0.227	-2.379	3.015
H26	1.601	-2.548	0.751
H27	1.258	-0.845	0.965

## N[C@H]1C(=O)OC[C@@H]1C(=O)O

44.5 kcal/mol higher:
atom	x (Å)	y (Å)	z (Å)
N1	1.922	0.531	-0.200
C2	0.692	-0.150	0.420
C3	0.293	0.447	1.715
O4	1.068	1.016	2.567
O5	-0.958	0.492	1.896
C6	-1.690	-0.043	0.626
C7	-0.579	0.053	-0.393
C8	-0.734	-0.765	-1.602
O9	-1.823	-1.379	-1.817
O10	0.353	-0.825	-2.310
H11	2.714	0.127	0.189
H12	1.894	1.430	-0.299
H13	0.810	-1.150	0.521
H14	-1.933	-1.092	0.791
H15	-2.551	0.489	0.552
H16	-0.598	1.179	-0.816
H17	1.131	-0.430	-1.932

Relaxed:
atom	x (Å)	y (Å)	z (Å)
N1	1.858	0.446	-0.274
C2	0.689	-0.088	0.393
C3	0.316	0.502	1.748
O4	1.058	0.948	2.572
O5	-1.026	0.465	1.887
C6	-1.644	-0.060	0.689
C7	-0.596	0.130	-0.393
C8	-0.733	-0.768	-1.599
O9	-1.740	-1.362	-1.871
O10	0.369	-0.841	-2.356
H11	2.703	0.138	0.189
H12	1.857	1.457	-0.227
H13	0.839	-1.161	0.545
H14	-1.878	-1.113	0.835
H15	-2.561	0.494	0.523
H16	-0.607	1.168	-0.744
H17	1.097	-0.357	-1.918

## CN(C)CC(=O)C(=O)CCC#N

Relaxed:
atom	x (Å)	y (Å)	z (Å)
C1	2.029	-1.382	-1.019
N2	0.821	-1.581	-0.235
C3	0.379	-2.964	-0.298
C4	1.012	-1.134	1.138
C5	0.789	0.355	1.107
O6	1.647	1.196	1.243
C7	-0.657	0.781	0.826
O8	-1.574	0.128	1.269
C9	-0.838	2.054	0.046
C10	-2.312	2.395	-0.118
C11	-2.489	3.601	-0.927
N12	-2.606	4.552	-1.573
H13	2.350	-0.344	-0.958
H14	1.827	-1.620	-2.061
H15	2.856	-2.017	-0.668
H16	0.213	-3.241	-1.337
H17	1.118	-3.657	0.131
H18	-0.560	-3.071	0.242
H19	0.247	-1.584	1.769
H20	2.006	-1.360	1.540
H21	-0.287	2.849	0.549
H22	-0.350	1.924	-0.923
H23	-2.779	2.549	0.854
H24	-2.841	1.571	-0.594

24.7 kcal/mol higher:
atom	x (Å)	y (Å)	z (Å)
C1	2.006	-1.395	-1.076
N2	0.821	-1.559	-0.235
C3	0.431	-2.936	-0.314
C4	0.979	-1.164	1.095
C5	0.812	0.310	1.066
O6	1.638	1.192	1.260
C7	-0.635	0.825	0.876
O8	-1.616	0.112	1.281
C9	-0.846	2.043	0.058
C10	-2.344	2.476	-0.108
C11	-2.453	3.620	-0.909
N12	-2.512	4.533	-1.603
H13	2.294	-0.296	-0.964
H14	1.826	-1.573	-2.060
H15	2.859	-2.038	-0.619
H16	0.177	-3.258	-1.347
H17	1.093	-3.614	0.176
H18	-0.574	-3.037	0.246
H19	0.149	-1.565	1.760
H20	2.007	-1.353	1.590
H21	-0.245	2.844	0.548
H22	-0.330	1.828	-0.879
H23	-2.800	2.505	0.902
H24	-2.877	1.607	-0.549

## COc1ccc([C@H](C[N+](=O)[O-])C(=O)O)cc1

123.4 kcal/mol higher:
atom	x (Å)	y (Å)	z (Å)
C1	3.770	-1.174	-2.524
O2	3.562	-0.437	-1.353
C3	2.296	-0.046	-0.933
C4	2.322	0.669	0.330
C5	1.096	0.968	0.868
C6	-0.126	0.303	0.453
C7	-1.516	0.777	0.970
C8	-1.890	-0.452	1.806
N9	-3.046	-0.358	2.645
O10	-3.565	0.779	2.555
O11	-3.556	-1.209	3.280
C12	-2.500	1.092	-0.086
O13	-3.168	0.092	-0.559
O14	-2.413	2.204	-0.355
C15	-0.190	-0.425	-0.696
C16	1.217	-0.863	-1.348
H17	4.838	-1.290	-2.810
H18	3.261	-0.699	-3.249
H19	3.364	-2.243	-2.191
H20	3.157	1.261	0.716
H21	0.939	1.758	1.566
H22	-1.431	1.499	1.607
H23	-2.123	-1.406	1.117
H24	-1.061	-0.863	2.444
H25	-3.090	2.457	-1.098
H26	-0.920	-0.931	-1.055
H27	1.311	-1.433	-2.145

Relaxed:
atom	x (Å)	y (Å)	z (Å)
C1	3.729	-1.219	-2.421
O2	3.602	-0.331	-1.326
C3	2.355	-0.144	-0.827
C4	2.257	0.749	0.242
C5	1.025	1.010	0.816
C6	-0.132	0.388	0.342
C7	-1.470	0.668	1.000
C8	-1.915	-0.548	1.783
N9	-3.170	-0.299	2.568
O10	-3.668	0.815	2.525
O11	-3.600	-1.243	3.208
C12	-2.496	1.010	-0.056
O13	-3.214	0.207	-0.595
O14	-2.481	2.314	-0.363
C15	-0.023	-0.501	-0.721
C16	1.210	-0.771	-1.310
H17	4.783	-1.229	-2.674
H18	3.151	-0.874	-3.278
H19	3.411	-2.226	-2.148
H20	3.155	1.230	0.600
H21	0.959	1.711	1.637
H22	-1.368	1.525	1.663
H23	-2.144	-1.388	1.134
H24	-1.169	-0.851	2.512
H25	-3.135	2.441	-1.062
H26	-0.910	-0.983	-1.112
H27	1.258	-1.459	-2.140

## C=CCC[C@H](O)c1ccc(F)cc1

Relaxed:
atom	x (Å)	y (Å)	z (Å)
C1	-2.829	1.288	0.516
C2	-2.756	-0.030	0.337
C3	-1.691	-0.911	0.913
C4	-0.969	-1.746	-0.142
C5	-0.198	-0.916	-1.158
O6	0.353	-1.855	-2.078
C7	0.874	-0.070	-0.518
C8	0.746	1.314	-0.455
C9	1.716	2.099	0.163
C10	2.817	1.468	0.709
F11	3.762	2.213	1.308
C12	2.985	0.095	0.658
C13	2.004	-0.670	0.042
H14	-2.090	1.812	1.111
H15	-3.628	1.874	0.085
H16	-3.513	-0.523	-0.266
H17	-2.147	-1.597	1.632
H18	-0.974	-0.302	1.467
H19	-0.266	-2.427	0.341
H20	-1.687	-2.360	-0.691
H21	-0.895	-0.250	-1.676
H22	0.898	-1.372	-2.704
H23	-0.126	1.788	-0.887
H24	1.630	3.174	0.218
H25	3.866	-0.352	1.093
H26	2.118	-1.744	-0.017

11.0 kcal/mol higher:
atom	x (Å)	y (Å)	z (Å)
C1	-2.809	1.286	0.525
C2	-2.728	-0.034	0.364
C3	-1.686	-0.918	0.936
C4	-0.976	-1.760	-0.172
C5	-0.187	-0.914	-1.180
O6	0.337	-1.874	-2.074
C7	0.884	-0.074	-0.499
C8	0.776	1.306	-0.462
C9	1.743	2.089	0.178
C10	2.811	1.433	0.688
F11	3.791	2.222	1.280
C12	2.978	0.106	0.686
C13	2.001	-0.673	0.036
H14	-2.068	1.817	1.084
H15	-3.633	1.884	0.093
H16	-3.522	-0.519	-0.316
H17	-2.197	-1.611	1.607
H18	-0.983	-0.283	1.442
H19	-0.244	-2.430	0.391
H20	-1.672	-2.337	-0.712
H21	-0.853	-0.206	-1.705
H22	0.893	-1.355	-2.722
H23	-0.135	1.803	-0.889
H24	1.625	3.183	0.236
H25	3.853	-0.327	1.085
H26	2.128	-1.742	-0.046

## N#CC[C@H]1CN=NN1

Relaxed:
atom	x (Å)	y (Å)	z (Å)
N1	-3.234	0.637	0.119
C2	-2.100	0.820	0.243
C3	-0.652	0.977	0.363
C4	0.088	-0.004	-0.558
C5	1.581	-0.027	-0.267
N6	1.719	-1.114	0.734
N7	0.702	-1.829	0.707
N8	-0.208	-1.397	-0.247
H9	-0.382	2.003	0.111
H10	-0.363	0.798	1.400
H11	-0.140	0.206	-1.599
H12	2.161	-0.315	-1.144
H13	1.978	0.901	0.136
H14	-1.153	-1.653	0.002

176.6 kcal/mol higher:
atom	x (Å)	y (Å)	z (Å)
N1	-3.117	0.553	0.225
C2	-2.162	0.731	0.338
C3	-0.711	0.759	0.349
C4	0.061	-0.092	-0.498
C5	1.401	0.066	-0.175
N6	1.634	-0.984	0.706
N7	0.637	-1.876	0.748
N8	-0.226	-1.349	-0.355
H9	-0.423	2.097	-0.001
H10	-0.334	0.819	1.613
H11	-0.007	0.208	-1.701
H12	2.186	-0.317	-0.963
H13	2.015	0.833	0.136
H14	-1.098	-1.916	0.027

## O=C[C@H]1C(=O)N[C@H]1O

Relaxed:
atom	x (Å)	y (Å)	z (Å)
O1	-1.252	1.795	-0.215
C2	-1.023	0.904	-1.003
C3	-0.289	-0.351	-0.648
C4	1.252	-0.123	-0.625
O5	2.087	0.074	-1.462
N6	1.282	-0.271	0.729
C7	-0.123	-0.670	0.870
O8	-0.871	0.015	1.798
H9	-1.322	1.005	-2.057
H10	-0.584	-1.179	-1.288
H11	2.070	-0.386	1.345
H12	-0.231	-1.729	1.093
H13	-0.996	0.915	1.464

159.2 kcal/mol higher:
atom	x (Å)	y (Å)	z (Å)
O1	-1.217	1.782	-0.332
C2	-0.966	0.816	-1.106
C3	-0.116	-0.355	-0.430
C4	1.351	-0.238	-0.719
O5	2.004	0.106	-1.526
N6	1.256	-0.327	0.703
C7	-0.027	-0.744	1.012
O8	-0.659	0.160	1.968
H9	-1.258	1.013	-2.058
H10	-0.547	-1.232	-1.263
H11	2.062	-0.422	1.355
H12	-0.156	-1.512	1.074
H13	-0.947	0.916	1.549